**Calculated electron affinities of radicals (isolated molecules, 298.15 K, from a machine-learned potential, ±0.5 kcal/mol)**

radical	anion	electron affinity (kcal/mol)
C=C(C=CB([O])O)P(C)C	C=C(C=CB([O-])O)P(C)C	74.5